# Deprotonation enthalpies (computed, gas phase, 298.15 K, machine-learned potential, ±0.02 eV)

## O=C(OC1CCCCC1)c1ccccc1CCCc1c[nH]nn1

| ion formed | atom | deprotonation enthalpy (eV) |
| --- | --- | --- |
| O=C(OC1CCCCC1)c1ccccc1CCCc1c[n-]nn1 | N | 14.706 |

## O=C(O)COC(=O)Cc1ccccc1

| ion formed | atom | deprotonation enthalpy (eV) |
| --- | --- | --- |
| O=C([O-])COC(=O)Cc1ccccc1 | O | 14.460 |
| O=C(O)COC(=O)[CH-]c1ccccc1 | C | 14.523 |
| O=C(O)[CH-]OC(=O)Cc1ccccc1 | C | 15.668 |

## C[Si](C)(C)C[N+](=O)[O-]

| ion formed | atom | deprotonation enthalpy (eV) |
| --- | --- | --- |
| C[Si](C)(C)[CH-][N+](=O)[O-] | C | 15.041 |

## COC1CCCC1CO

| ion formed | atom | deprotonation enthalpy (eV) |
| --- | --- | --- |
| COC1CCCC1C[O-] | O | 16.197 |

## OB(O)C1OC1C(F)(F)F

| ion formed | atom | deprotonation enthalpy (eV) |
| --- | --- | --- |
| [O-]B(O)C1OC1C(F)(F)F | O | 15.015 |

## C#CCOCC#C

| ion formed | atom | deprotonation enthalpy (eV) |
| --- | --- | --- |
| [C-]#CCOCC#C | C | 16.124 |